# Effects of one substituent, computed (gas phase, 298.15 K, machine-learned potential, ±0.02 eV)

## Bond dissociation enthalpy

substituent	molecule	product	bond dissociation enthalpy (eV)
phenyl	CC(C)CCCc1ccccc1	[CH2]CC(C)C + [CH2]c1ccccc1	3.344
dimethylamino	CC(C)CCCN(C)C	[CH2]CC(C)C + [CH2]N(C)C	3.498
methylthio	CSCCCC(C)C	[CH2]SC + [CH2]CC(C)C	3.525
amino	CC(C)CCCN	[CH2]CC(C)C + [CH2]N	3.539
hydroxy	CC(C)CCCO	[CH2]CC(C)C + [CH2]O	3.727
cyclopropyl	CC(C)CCCC1CC1	[CH2]CC(C)C + [CH2]C1CC1	3.731
methoxy	COCCCC(C)C	[CH2]OC + [CH2]CC(C)C	3.744
chloro	CC(C)CCCCl	[CH2]CC(C)C + [CH2]Cl	3.834
aminomethyl	CC(C)CCCCN	[CH2]CC(C)C + [CH2]CN	3.853
methoxymethyl	COCCCCC(C)C	[CH2]COC + [CH2]CC(C)C	3.887
dimethoxyphosphoryl	COP(=O)(CCCC(C)C)OC	[CH2]P(=O)(OC)OC + [CH2]CC(C)C	3.891
fluoro	CC(C)CCCF	[CH2]CC(C)C + [CH2]F	3.977

substituent	molecule	product	bond dissociation enthalpy (eV)
acetoxy	CC(=O)OC1CN(CN)CCO1	CC(=O)OC1[CH]N(CN)CCO1 + [H]	3.926
methylthio	CSC1CN(CN)CCO1	CSC1[CH]N(CN)CCO1 + [H]	3.949
nitro	NCN1CCOC([N+](=O)[O-])C1	NCN1[CH]C([N+](=O)[O-])OCC1 + [H]	3.956
dimethylamino	CN(C)C1CN(CN)CCO1	CN(C)C1[CH]N(CN)CCO1 + [H]	3.989
amino	NCN1CCOC(N)C1	NCN1[CH]C(N)OCC1 + [H]	3.997
isopropyl	CC(C)C1CN(CN)CCO1	CC(C)C1[CH]N(CN)CCO1 + [H]	4.006
ethyl	CCC1CN(CN)CCO1	CCC1[CH]N(CN)CCO1 + [H]	4.035
cyclopropyl	NCN1CCOC(C2CC2)C1	NCN1[CH]C(C2CC2)OCC1 + [H]	4.045
H	NCN1CCOCC1	NCN1[CH]COCC1 + [H]	4.046
trifluoromethyl	NCN1CCOC(C(F)(F)F)C1	NCN1[CH]C(C(F)(F)F)OCC1 + [H]	4.049
vinyl	C=CC1CN(CN)CCO1	C=CC1[CH]N(CN)CCO1 + [H]	4.061
hydroxy	NCN1CCOC(O)C1	NCN1[CH]C(O)OCC1 + [H]	4.070

## Proton affinity

substituent	molecule	product	proton affinity (eV)
cyano	N#Cc1cc(S)ccn1	N#Cc1cc(S)cc[nH+]1	9.193
fluoro	Fc1cc(S)ccn1	Fc1cc(S)cc[nH+]1	9.304
trifluoromethyl	FC(F)(F)c1cc(S)ccn1	FC(F)(F)c1cc(S)cc[nH+]1	9.319
bromo	Sc1ccnc(Br)c1	Sc1cc[nH+]c(Br)c1	9.514
hydroxy	Oc1cc(S)ccn1	Oc1cc(S)cc[nH+]1	9.556
carboxy	O=C(O)c1cc(S)ccn1	O=C(O)c1cc(S)cc[nH+]1	9.575
methylthio	CSc1cc(S)ccn1	CSc1cc(S)cc[nH+]1	9.765
ethynyl	C#Cc1cc(S)ccn1	C#Cc1cc(S)cc[nH+]1	9.766
cyclopropyl	Sc1ccnc(C2CC2)c1	Sc1cc[nH+]c(C2CC2)c1	9.938
isopropyl	CC(C)c1cc(S)ccn1	CC(C)c1cc(S)cc[nH+]1	9.973
phenyl	Sc1ccnc(-c2ccccc2)c1	Sc1cc[nH+]c(-c2ccccc2)c1	9.995
benzyl	Sc1ccnc(Cc2ccccc2)c1	Sc1cc[nH+]c(Cc2ccccc2)c1	10.122